Computed acidities (isolated molecules, 298.15 K, ±0.019 eV)

CN=CCCN:

ion formed	atom	deprotonation enthalpy (eV)
CN=CCC[NH-]	N	17.098

CN=CCNC(C)=O:

ion formed	atom	deprotonation enthalpy (eV)
CN=CC[N-]C(C)=O	N	15.511
[CH2-]C(=O)NCC=NC	C	16.268

CN=CCOC(C)=O:

ion formed	atom	deprotonation enthalpy (eV)
[CH2-]C(=O)OCC=NC	C	16.059

CN=CCS:

ion formed	atom	deprotonation enthalpy (eV)
CN=CC[S-]	S	15.139